# Calculated geometry of O=C(O)CCSSCCO, C5H10O3S2 (gas phase, Å, at the energy minimum)

Rotational constants (GHz): 1.552, 0.607, 0.518

20
O=C(O)CCSSCCO
O 1.5717 1.5624 -0.1827
C 1.5777 1.3117 0.9956
O 1.4170 2.2536 1.9407
C 1.8428 -0.0409 1.5998
C 1.5473 -1.1771 0.6390
S -0.1701 -1.7777 0.6853
S -1.2952 -0.0854 0.6626
C -1.3264 0.3887 -1.0920
C -2.0479 -0.6228 -1.9578
O -3.4008 -0.7828 -1.5831
H 1.3038 3.0918 1.4752
H 1.2891 -0.1381 2.5314
H 2.9059 -0.0444 1.8542
H 1.8077 -0.8859 -0.3763
H 2.1228 -2.0640 0.9030
H -1.8616 1.3398 -1.0962
H -0.3034 0.5626 -1.4228
H -2.0560 -0.2698 -2.9881
H -1.5144 -1.5770 -1.9297
H -3.4101 -1.0445 -0.6579